Relaxed molecules, computed positions (Å). Atoms in the order of the SMILES, hydrogens last

atom x y z
C1 -0.941 1.965 -0.165
N2 -0.020 0.830 -0.049
O3 1.213 1.174 -0.006
C4 -0.453 -0.405 0.000
B5 0.549 -1.601 0.124
O6 1.877 -1.384 0.184
O7 0.011 -2.851 0.166
H8 -0.766 2.613 0.688
H9 -1.966 1.614 -0.187
H10 -0.688 2.496 -1.077
H11 -1.527 -0.511 -0.049
H12 2.021 -0.418 0.134
H13 0.693 -3.523 0.240

Bonds of each atom but hydrogen, with their lengths:
C1: N2 1.466, H8 1.085, H9 1.084, H10 1.085
N2: C1 1.466, O3 1.281, C4 1.310
O3: N2 1.281
C4: N2 1.310, B5 1.565, H11 1.080
B5: C4 1.565, O6 1.347, O7 1.362
O6: B5 1.347, H12 0.978
O7: B5 1.362, H13 0.960

Double bond: N2=C4

N2=C4 Z: O3 and B5 on the same side

SMILES: C/[N+]([O-])=C/B(O)O


atom x y z
C1 3.458 -0.241 0.235
S2 1.961 -0.469 1.211
C3 0.698 0.014 0.010
C4 0.607 -0.997 -1.119
O5 1.430 -1.225 -1.968
N6 -0.609 -1.643 -0.996
C7 -1.428 -1.149 -0.004
O8 -2.527 -1.566 0.261
C9 -0.685 -0.009 0.683
C10 -1.384 1.316 0.529
C11 -2.812 1.469 0.268
O12 -1.844 1.612 -0.789
H13 3.543 0.793 -0.091
H14 4.287 -0.478 0.898
H15 3.464 -0.906 -0.623
H16 0.943 0.991 -0.406
H17 -0.895 -2.384 -1.615
H18 -0.613 -0.251 1.746
H19 -0.865 2.140 1.010
H20 -3.292 2.392 0.559
H21 -3.435 0.590 0.197

Bonds of each atom but hydrogen, with their lengths:
C1: S2 1.802, H13 1.088, H14 1.088, H15 1.086
S2: C1 1.802, C3 1.809
C3: S2 1.809, C4 1.518, C9 1.538, H16 1.090
C4: C3 1.518, O5 1.204, N6 1.382
O5: C4 1.204
N6: C4 1.382, C7 1.378, H17 1.007
C7: N6 1.378, O8 1.205, C9 1.524
O8: C7 1.205
C9: C3 1.538, C7 1.524, C10 1.506, H18 1.093
C10: C9 1.506, C11 1.460, O12 1.427, H19 1.086
C11: C10 1.460, O12 1.440, H20 1.080, H21 1.080
O12: C10 1.427, C11 1.440

Double bonds: C4=O5, C7=O8

SMILES: CS[C@H]1C(=O)NC(=O)[C@@H]1[C@@H]1CO1